Isomers, computed (gas phase, 298.15 K)

**C9H10N2O2 (±0.6 kcal/mol)**

isomer	enthalpy above the lowest of these (kcal/mol)
O/N=C(\C[C@H]1CO1)c1ccncc1	86.7
CC(=N)Cc1ccc([N+](=O)[O-])cc1	84.1
CC(=O)/C(Cc1ccncc1)=N/O	57.4
Nc1ccc(C/C(C=O)=N\O)cc1	57.3
CC(=O)OC(=N)Cc1ccncc1	20.0
NC(=O)CC(=O)c1ccc(N)cc1	0.0

**C6H11NO3 (±0.2 kcal/mol)**

isomer	enthalpy above the lowest of these (kcal/mol)
C/N=C(/COC(C)=O)OC	3.5
C/N=C(\COC(C)=O)OC	0.0

**C10H18Si (±0.5 kcal/mol)**

isomer	enthalpy above the lowest of these (kcal/mol)
C[Si](C)(C)/C=C/C=C/C1CC1	5.8
C=CC/C=C/C=C/[Si](C)(C)C	0.0